**Geometry, computed (isolated molecules, Å, at the energy minimum)**

19
C5H9NO4
H 1.102 -0.131 1.667
H -0.684 -1.640 0.885
H -0.208 1.724 -0.829
O 1.871 -0.121 -3.603
O -0.641 -0.258 2.431
H -0.721 -0.885 3.152
H -2.270 -1.188 1.532
C 1.086 0.154 -0.202
C -1.282 -0.810 1.270
H 0.131 1.651 0.903
H 2.515 -0.860 -1.408
N 1.132 0.117 -2.654
C 1.630 -0.250 -1.365
H -2.164 0.998 0.537
O 0.014 0.618 -2.764
C -1.398 0.286 0.231
C -0.089 1.055 0.016
H -1.712 -0.160 -0.712
O 1.691 -0.301 0.913
SMILES: O=[N+]([O-])/C=C(/O)CCCO

19
C5H9NO4
O 0.413 0.959 -1.750
H 0.675 0.353 -2.480
H -1.572 -1.610 2.105
H 0.917 2.121 0.518
H 1.696 -1.311 0.354
O 1.405 -1.131 -2.846
H -2.811 0.095 1.095
H -1.476 1.820 -0.039
O -1.157 -0.750 2.028
N 1.711 -1.595 -1.727
H -1.622 -0.640 0.008
C 1.410 -0.838 -0.566
H 0.903 0.631 1.470
C 0.796 0.368 -0.628
C -1.046 1.275 0.801
H -1.225 1.858 1.704
O 2.256 -2.677 -1.585
C 0.467 1.132 0.609
C -1.742 -0.061 0.929
SMILES: O=[N+]([O-])/C=C(\O)CCCO

15
C4H6ClNO3
H -1.777 -1.797 -0.080
H 0.888 1.769 -0.652
H 0.339 -1.606 -1.393
H 0.780 -0.536 1.908
O 0.366 -1.010 1.150
C -0.221 -0.709 -1.114
H -2.073 -1.561 -1.814
Cl -2.683 0.314 -0.549
N 1.477 1.625 1.360
C 0.896 1.090 0.179
C 0.387 -0.161 0.134
O 1.912 2.762 1.321
H -0.136 0.015 -1.921
C -1.672 -1.110 -0.913
O 1.517 0.914 2.384
SMILES: O=[N+]([O-])/C=C(\O)CCCl

12
C3H4FNO3
O 0.008 -1.327 1.485
C 0.471 -0.913 -0.847
O -0.124 1.577 -1.338
H 0.341 -2.157 1.121
N -0.481 1.843 -0.188
O -0.879 2.941 0.175
H -0.758 1.112 1.776
F 0.828 -2.253 -0.699
C -0.431 0.815 0.797
C -0.004 -0.423 0.501
H 1.342 -0.364 -1.189
H -0.314 -0.850 -1.594
SMILES: O=[N+]([O-])/C=C(/O)CF

13
C3H5NO3S
C 0.215 0.272 1.382
O 2.211 0.548 0.273
O -1.711 -0.642 0.578
C -0.462 -0.230 0.333
H -1.724 0.469 -2.404
H 0.768 -1.205 -1.118
S -1.226 -0.768 -2.296
O 2.016 1.257 2.314
C 0.060 -0.378 -1.079
H -2.099 -0.923 -0.269
N 1.568 0.720 1.309
H -0.223 0.372 2.359
H 0.608 0.506 -1.381
SMILES: O=[N+]([O-])/C=C(/O)CS

13
C3H5NO3S
N -0.765 1.359 -1.604
C 0.233 0.033 0.165
C 0.796 -1.251 0.669
H -0.194 1.777 0.626
C -0.207 0.150 -1.109
H -0.182 -0.647 -1.827
H 0.917 -1.959 -0.146
H 1.765 -1.068 1.127
O -0.844 2.341 -0.839
S -0.314 -2.050 1.864
O -1.143 1.384 -2.762
O 0.212 0.998 1.070
H -0.272 -1.065 2.767
SMILES: O=[N+]([O-])/C=C(\O)CS